## Conformers (calculated, isolated molecules, atoms numbered as in the SMILES, hydrogens last, ±0.4 kJ/mol)

### CCCOc1cccc(C(=O)OC)c1

conformer	shape	relative energy (kJ/mol)
1	C1-C2-C3-O4 -63°; C2-C3-O4-C5 180°; C3-O4-C5-C6 -180°; C8-C9-C10-O11 -180°; C9-C10-O12-C13 -180°	0.00
2	C1-C2-C3-O4 64°; C2-C3-O4-C5 -179°; C3-O4-C5-C6 180°; C8-C9-C10-O11 0°; C9-C10-O12-C13 -180°	1.44
3	C1-C2-C3-O4 -180°; C2-C3-O4-C5 179°; C3-O4-C5-C6 -179°; C8-C9-C10-O11 1°; C9-C10-O12-C13 -180°	2.05
4	C1-C2-C3-O4 -64°; C2-C3-O4-C5 179°; C3-O4-C5-C6 1°; C8-C9-C10-O11 0°; C9-C10-O12-C13 -180°	2.75
5	C1-C2-C3-O4 -63°; C2-C3-O4-C5 179°; C3-O4-C5-C6 0°; C8-C9-C10-O11 179°; C9-C10-O12-C13 180°	3.01

### c1cnc2cc(N[C@@]34CC[C@@H]3CCCO4)ccc2c1

conformer	shape	relative energy (kJ/mol)
1	C5-C6-N7-C8 -151°; C6-N7-C8-C9 50°; N7 on C8 axial; C9 on C8 axial; C10 on C11 axial	0.00
2	C5-C6-N7-C8 22°; C6-N7-C8-C9 53°; N7 on C8 axial; C9 on C8 axial; C10 on C11 axial	0.20
3	C5-C6-N7-C8 8°; C6-N7-C8-C9 -169°	7.86

### C[C@@](N)(C#N)c1ccc(Cl)cc1

conformer	shape	relative energy (kJ/mol)
1	C1-C2-N3-H16 177°; C1-C2-C6-C7 -100°	0.00
2	C1-C2-N3-H16 -174°; C1-C2-C6-C7 66°	11.50
3	C1-C2-N3-H16 -63°; C1-C2-C6-C7 -8°	14.12

### O=C(Nc1cccnc1[N+](=O)[O-])[C@@]12CCCNC[C@H]1CCC2

conformer	shape	relative energy (kJ/mol)
1	O1-C2-N3-C4 0°; C2-N3-C4-C5 4°; N8-C9-N10-O11 81°; O1-C2-C13-C14 107°; hydrogen bond N3-H···N17 1.75 Å	0.00
2	O1-C2-N3-C4 -1°; C2-N3-C4-C5 -11°; N8-C9-N10-O11 99°; O1-C2-C13-C14 121°; hydrogen bond N3-H···N17 1.85 Å	5.54
3	O1-C2-N3-C4 5°; C2-N3-C4-C5 -13°; N8-C9-N10-O11 24°; O1-C2-C13-C14 -159°; hydrogen bond N3-H···O12 1.86 Å	10.00
4	O1-C2-N3-C4 -6°; C2-N3-C4-C5 -15°; N8-C9-N10-O11 33°; O1-C2-C13-C14 28°; hydrogen bond N3-H···O12 1.93 Å	14.77
5	O1-C2-N3-C4 -5°; C2-N3-C4-C5 22°; N8-C9-N10-O11 -30°; O1-C2-C13-C14 28°; hydrogen bond N3-H···O12 1.93 Å	14.94

### C=C(Cl)[C@@H]1CCc2cc(C(=O)O)cc(C(=O)OC)c21

conformer	shape	relative energy (kJ/mol)
1	C1-C2-C4-C5 -125°; C8-C9-C10-O11 0°; C9-C10-O12-H28 180°; C13-C14-C15-O16 160°; C14-C15-O17-C18 178°	0.00
2	C1-C2-C4-C5 102°; C8-C9-C10-O11 1°; C9-C10-O12-H28 -180°; C13-C14-C15-O16 -5°; C14-C15-O17-C18 178°	0.66
3	C1-C2-C4-C5 104°; C8-C9-C10-O11 180°; C9-C10-O12-H28 180°; C13-C14-C15-O16 -7°; C14-C15-O17-C18 179°	2.38
4	C1-C2-C4-C5 90°; C8-C9-C10-O11 0°; C9-C10-O12-H28 180°; C13-C14-C15-O16 -33°; C14-C15-O17-C18 175°	6.83
5	C1-C2-C4-C5 -104°; C8-C9-C10-O11 0°; C9-C10-O12-H28 -180°; C13-C14-C15-O16 149°; C14-C15-O17-C18 178°	6.88

### C/N=C(/Cc1ccc(C#N)cc1)B(O)O

conformer	shape	relative energy (kJ/mol)
1	N2-C3-C4-C5 -115°; C3-C4-C5-C6 77°; N2-C3-B13-O14 56°; C3-B13-O14-H25 0°; C3-B13-O15-H26 -178°	0.00
2	N2-C3-C4-C5 -116°; C3-C4-C5-C6 72°; N2-C3-B13-O14 73°; C3-B13-O14-H25 178°; C3-B13-O15-H26 4°	5.67
3	N2-C3-C4-C5 117°; C3-C4-C5-C6 110°; N2-C3-B13-O14 136°; C3-B13-O14-H25 178°; C3-B13-O15-H26 -176°	12.36